A distorted molecule: calculated positions (Å), relaxed positions (Å), forces (eV/Å, ±0.009) and work on the way back, half of force times distance (eV); atoms in the order of the SMILES, hydrogens last

CC(=O)N[C@@H]1C=C(S(C)(=O)=O)C1:

atom x y z x0 y0 z0 Fx Fy Fz work
C1 0.497 -2.542 -2.629 0.497 -2.542 -2.629 0.033 -0.035 0.029 0.000
C2 0.337 -1.533 -1.519 0.337 -1.533 -1.519 -0.034 0.045 -0.041 0.000
O3 -0.157 -0.435 -1.708 -0.157 -0.435 -1.708 0.015 -0.023 0.015 0.000
N4 0.769 -1.933 -0.291 0.769 -1.933 -0.291 0.012 -0.031 0.027 0.000
C5 0.645 -1.126 0.898 0.645 -1.126 0.898 0.022 0.013 0.032 0.000
C6 -0.710 -0.537 1.253 -0.710 -0.537 1.253 -0.048 -0.007 0.027 0.000
C7 -0.222 0.706 1.310 -0.222 0.706 1.310 -0.119 0.125 -0.343 0.000
S8 -0.989 2.215 1.725 -0.989 2.215 1.725 0.679 0.349 1.741 0.000
C9 -0.921 3.194 0.353 -1.101 3.010 0.154 -4.644 -5.355 -4.104 1.319
O10 -0.084 2.963 2.546 -0.084 2.963 2.546 0.403 -0.372 1.301 0.000
O11 -2.316 1.923 2.182 -2.316 1.923 2.182 0.165 0.091 -0.422 0.000
C12 1.180 0.349 0.869 1.180 0.349 0.869 0.011 0.028 0.017 0.000
H13 0.928 -2.043 -3.491 0.928 -2.043 -3.491 0.002 0.006 -0.010 0.000
H14 1.118 -3.392 -2.351 1.118 -3.392 -2.351 -0.017 0.022 -0.007 0.000
H15 -0.491 -2.904 -2.909 -0.491 -2.904 -2.909 -0.009 0.000 -0.005 0.000
H16 1.174 -2.846 -0.205 1.174 -2.846 -0.205 -0.007 0.014 0.004 0.000
H17 1.078 -1.694 1.719 1.078 -1.694 1.719 0.005 -0.003 -0.001 0.000
H18 -1.686 -0.962 1.427 -1.686 -0.962 1.427 0.007 0.003 -0.017 0.000
H19 -0.098 3.148 -0.242 -0.098 3.148 -0.242 2.729 0.496 -0.887 0.000
H20 -1.575 3.972 0.335 -1.575 3.972 0.335 -1.158 2.622 0.527 0.000
H21 -1.701 2.393 -0.508 -1.701 2.393 -0.508 1.966 2.018 2.124 0.000
H22 1.980 0.581 1.569 1.980 0.581 1.569 -0.012 -0.001 -0.005 0.000
H23 1.426 0.683 -0.135 1.426 0.683 -0.135 0.000 -0.004 -0.004 0.000

Sum of the work: 1.319 eV. Energy above the relaxed shape: 1.788 eV